Calculated reaction thermochemistry (isolated molecules, 298.15 K, ±2 kJ/mol)

reaction                                            ΔH (kJ/mol)
C=Cc1nnsn1 + Cl -> CC(Cl)c1nnsn1                    -51
C=Cc1nnsn1 + Br -> BrCCc1nnsn1                      -62
C=Cc1nnsn1 + Cl -> ClCCc1nnsn1                      -53
C=Cc1nnsn1 + O -> CC(O)c1nnsn1                      -38
C1CNCCN1 + ClCl -> ClC1CNCCN1 + Cl                  -155
CC(=O)COC(=O)CF + O -> CC(O)(O)COC(=O)CF            -31
CC(=O)COC(=O)CF + O -> CC(=O)CO + O=C(O)CF          4
CC(=O)COC(=O)CF + ClCl -> CC(=O)COC(=O)C(F)Cl + Cl  -112
CC(=O)COC(=O)CF + CO -> COC(C)(O)COC(=O)CF          -46